**Reaction enthalpies from bond strengths (calculated, isolated molecules, 298.15 K, bond dissociation enthalpies in kJ/mol, ±1.8 kJ/mol)**

CC1CC1=O + F → O=C1CC1CF + [H][H]
Broken: C-H in CC1CC1=O 411.8, F-H in F 570.3
Formed: C-F in O=C1CC1CF 456.0, H-H in [H][H] 435.4
ΔH = 982.1 - 891.4 = 90.7 kJ/mol